Conformers, computed (isolated molecules, atoms numbered as in the SMILES, hydrogens last, ±0.1 kcal/mol)

O=C[C@@H]1CCC[C@@H](c2ccccc2)C1:

conformer: shape, energy above the lowest (kcal/mol)
1: O1-C2-C3-C4 130°; C6-C7-C8-C9 56°; C2 on C3 axial; C8 on C7 equatorial, 0.00
2: O1-C2-C3-C4 -118°; C6-C7-C8-C9 61°; C2 on C3 axial; C8 on C7 equatorial, 2.64
3: O1-C2-C3-C4 6°; C6-C7-C8-C9 66°, 5.29
4: O1-C2-C3-C4 117°; C6-C7-C8-C9 -124°, 5.74
5: O1-C2-C3-C4 -107°; C6-C7-C8-C9 67°, 6.39

O=C[C@@H]1CCC[C@H](c2ccccc2)C1:

1: O1-C2-C3-C4 0°; C6-C7-C8-C9 118°; C2 on C3 equatorial; C8 on C7 equatorial, 0.00
2: O1-C2-C3-C4 -116°; C6-C7-C8-C9 -60°; C2 on C3 equatorial; C8 on C7 equatorial, 0.47
3: O1-C2-C3-C4 -161°; C6-C7-C8-C9 -175°; C2 on C3 axial; C8 on C7 axial, 4.90
4: O1-C2-C3-C4 116°; C6-C7-C8-C9 109°, 5.67
5: O1-C2-C3-C4 -13°; C6-C7-C8-C9 134°, 5.99

O=NO[C@@H]1CCC[C@@H](Cl)C1:

1: O1-N2-O3-C4 -178°; N2-O3-C4-C5 -148°; O3 on C4 axial; Cl9 on C8 equatorial, 0.00
2: O1-N2-O3-C4 -178°; N2-O3-C4-C5 -135°; O3 on C4 equatorial; Cl9 on C8 axial, 0.09
3: O1-N2-O3-C4 -180°; N2-O3-C4-C5 63°; O3 on C4 equatorial; Cl9 on C8 axial, 1.35
4: O1-N2-O3-C4 -178°; N2-O3-C4-C5 79°; O3 on C4 axial; Cl9 on C8 equatorial, 3.50
5: O1-N2-O3-C4 -177°; N2-O3-C4-C5 -148°, 5.86